**Bonds broken and formed, calculated (isolated molecules, 298.15 K, bond dissociation enthalpies in kJ/mol, machine-learned potential, ±2 kJ/mol)**

C[SiH2]CF + hydrogen fluoride, F -> fluoromethane, CF + FC[SiH3]: ΔH 102.0 kJ/mol
  broken: C-Si in C[SiH2]CF 379.6, F-H in hydrogen fluoride, F 570.3
  formed: C-F in fluoromethane, CF 461.5, Si-H in FC[SiH3] 386.4

O=C(F)C[SiH3] + methane, C -> CC(=O)C[SiH3] + hydrogen fluoride, F: ΔH 21.3 kJ/mol
  broken: C-F in O=C(F)C[SiH3] 505.7, C-H in methane, C 438.0
  formed: C-C in CC(=O)C[SiH3] 352.1, F-H in hydrogen fluoride, F 570.3

C=CC(CC(C)=O)OCC=CCC(=O)O + methane, C -> C=CC(CC(C)=O)OC + CC=CCC(=O)O: ΔH 20.9 kJ/mol
  broken: O-C in C=CC(CC(C)=O)OCC=CCC(=O)O 304.8, C-H in methane, C 438.0
  formed: O-C in C=CC(CC(C)=O)OC 355.5, C-H in CC=CCC(=O)O 366.4

NC(=O)C(CNc1ccc(CCO)cc1)S(=O)(=O)c1nnsn1 + hydrogen chloride, Cl -> NC(=O)C(CNc1ccc(CCO)cc1Cl)S(=O)(=O)c1nnsn1 + hydrogen, [H][H]: ΔH 64.8 kJ/mol
  broken: C-H in NC(=O)C(CNc1ccc(CCO)cc1)S(=O)(=O)c1nnsn1 468.9, Cl-H in hydrogen chloride, Cl 431.1
  formed: C-Cl in NC(=O)C(CNc1ccc(CCO)cc1Cl)S(=O)(=O)c1nnsn1 399.8, H-H in hydrogen, [H][H] 435.4

CC(=O)CCNC(=O)CN + hydrogen chloride, Cl -> NCCl + CC(=O)CCNC=O: ΔH 36.7 kJ/mol
  broken: C-C in CC(=O)CCNC(=O)CN 343.7, Cl-H in hydrogen chloride, Cl 431.1
  formed: C-Cl in NCCl 342.8, C-H in CC(=O)CCNC=O 395.3

CC1CCCC1CN + hydrogen chloride, Cl -> CC1CCCC1(Cl)CN + hydrogen, [H][H]: ΔH 38.7 kJ/mol
  broken: C-H in CC1CCCC1CN 402.2, Cl-H in hydrogen chloride, Cl 431.1
  formed: C-Cl in CC1CCCC1(Cl)CN 359.2, H-H in hydrogen, [H][H] 435.4